Electron affinities of radicals (calculated, gas phase, 298.15 K, machine-learned potential, ±0.6 kcal/mol)

radical: anion; electron affinity (kcal/mol)
C#CC1CCCC(C[NH])N1: C#CC1CCCC(C[NH-])N1; 24.4
C#CC1CCCC(CN)[N]1: C#CC1CCCC(CN)[N-]1; 32.4
[CH2]C(=O)Oc1ccc2c(CC)c[nH]c2c1: [CH2-]C(=O)Oc1ccc2c(CC)c[nH]c2c1; 48.9
[CH2]C(=O)Oc1cccc(C(=O)CS(C)(=O)=O)c1: [CH2-]C(=O)Oc1cccc(C(=O)CS(C)(=O)=O)c1; 58.9
[CH2]C(=O)CC#C[N+](=O)[O-]: [CH2-]C(=O)CC#C[N+](=O)[O-]; 58.9
CCC1=C[N]c2cc(OC(C)=O)ccc21: CCc1c[n-]c2cc(OC(C)=O)ccc12; 59.4
[CH2]S(=O)(=O)CC(=O)c1cccc(OC(C)=O)c1: [CH2-]S(=O)(=O)CC(=O)c1cccc(OC(C)=O)c1; 61.0
[C]#CC1CCCC(CN)N1: [C-]#CC1CCCC(CN)N1; 70.6
CC(=O)[CH]C#C[N+](=O)[O-]: CC(=O)[CH-]C#C[N+](=O)[O-]; 78.8
CC(=O)Oc1cccc(C(=O)[CH]S(C)(=O)=O)c1: CC(=O)Oc1cccc(C(=O)[CH-]S(C)(=O)=O)c1; 79.3